**Molecules heated until they break, 1.5 ps at each temperature, calculated**

| SMILES | first breaks at (K) | bonds broken | pieces |
| --- | --- | --- | --- |
| ONc1ccc(OC23CC4(Oc5ccc(NO)cc5)CC(Oc5ccc(NO)cc5)(C2)CC(Oc2ccc(NO)cc2)(C3)C4)cc1 | 3200 | 2 C–O and 3 N–O | C22H24N2O4, 2 C6H5NO and 2 HO |
| CC=C[SiH2]C=CC | none up to 4000 | none | C6H12Si |
| PCc1cc(CP)c2c(CP)c(CP)c(CP)c(CP)c2c1CP | 3200 | 3 C–P | C17H23P4 and 3 H2P |
| CO/C=C/BC=C[SiH](C=CB/C=C/OC)C=CB/C=C/OC | 3200 | B–H, C–H, C–O and C–Si | C9H14B2O2Si, C5H8BO and CH3 |